Computed reaction enthalpies from bond strengths (isolated molecules, 298.15 K, bond dissociation enthalpies in kcal/mol, ±0.5 kcal/mol)

CSc1oc(Br)cc1C + [H][H] (hydrogen) -> CSc1ccc(Br)o1 + C (methane): ΔH -7.4 kcal/mol
  broken: C-C in CSc1oc(Br)cc1C 111.9, H-H in [H][H] (hydrogen) 104.1
  formed: C-H in CSc1ccc(Br)o1 118.7, C-H in C (methane) 104.7

CC(C)(C)C(N)C(=O)NCBr + Cl (hydrogen chloride) -> CC(C)(C)C(N)Cl + O=CNCBr: ΔH 9.7 kcal/mol
  broken: C-C in CC(C)(C)C(N)C(=O)NCBr 84.3, Cl-H in Cl (hydrogen chloride) 103.0
  formed: C-Cl in CC(C)(C)C(N)Cl 83.3, C-H in O=CNCBr 94.3

C1CC(C2CC2)CO1 + ClCl (chlorine) -> ClC1COCC1C1CC1 + Cl (hydrogen chloride): ΔH -30.5 kcal/mol
  broken: C-H in C1CC(C2CC2)CO1 98.1, Cl-Cl in ClCl (chlorine) 57.8
  formed: C-Cl in ClC1COCC1C1CC1 83.4, H-Cl in Cl (hydrogen chloride) 103.0

CSCC(=O)Nc1cccc(CN)c1 + Cl (hydrogen chloride) -> CSC(Cl)C(=O)Nc1cccc(CN)c1 + [H][H] (hydrogen): ΔH 19.4 kcal/mol
  broken: C-H in CSCC(=O)Nc1cccc(CN)c1 89.5, Cl-H in Cl (hydrogen chloride) 103.0
  formed: C-Cl in CSC(Cl)C(=O)Nc1cccc(CN)c1 69.0, H-H in [H][H] (hydrogen) 104.1